Calculated heats of reaction (isolated molecules, 298.15 K, ±0.6 kcal/mol)

reaction,ΔH (kcal/mol)
C#CCSC(C)=O + C = C#CCSC=O + CC,10.2
C=CCCC(=O)SC + Br = CSC(=O)CCCCBr,-17.4
C=CCCC(=O)SC + Br = CSC(=O)CCC(C)Br,-20.6